Bond strengths (computed, isolated molecules, 298.15 K, some bonds left out, from a machine-learned potential, ±2 kJ/mol):

**CC(=O)C1CCCc2c1nnc1nn[nH]c21**

| bond | radicals formed | bond dissociation enthalpy (kJ/mol) |
| --- | --- | --- |
| C-C | [CH3] + O=[C]C1CCCc2c1nnc1nn[nH]c21 | 362 |
| C-C | C[C]=O + [CH]1CCCc2c1nnc1nn[nH]c21 | 296 |
| C-H | [CH2]C(=O)C1CCCc2c1nnc1nn[nH]c21 + [H] | 400 |
| C-H | CC(=O)[C]1CCCc2c1nnc1nn[nH]c21 + [H] | 356 |
| C-H | CC(=O)C1[CH]CCc2c1nnc1nn[nH]c21 + [H] | 413 |
| C-H | CC(=O)C1C[CH]Cc2c1nnc1nn[nH]c21 + [H] | 414 |
| C-H | CC(=O)C1CC[CH]c2c1nnc1nn[nH]c21 + [H] | 353 |
| N-H | CC(=O)C1CCCc2c1nnc1c2[N]N=N1 + [H] | 449 |

**CSC(Br)C[Si](C)(C)C**

| bond | radicals formed | bond dissociation enthalpy (kJ/mol) |
| --- | --- | --- |
| C-S | [CH3] + C[Si](C)(C)CC([S])Br | 316 |
| C-S | C[S] + C[Si](C)(C)C[CH]Br | 295 |
| C-Br | CS[CH]C[Si](C)(C)C + [Br] | 265 |
| C-C | CS[CH]Br + [CH2][Si](C)(C)C | 343 |
| C-Si | [CH2]C(Br)SC + C[Si](C)C | 375 |
| C-Si | CSC(Br)C[Si](C)C + [CH3] | 388 |
| C-H | [CH2]SC(Br)C[Si](C)(C)C + [H] | 399 |
| C-H | CS[C](Br)C[Si](C)(C)C + [H] | 381 |
| C-H | CSC(Br)[CH][Si](C)(C)C + [H] | 399 |
| C-H | [CH2][Si](C)(C)CC(Br)SC + [H] | 424 |

**O=C(O)C(=O)Cc1ccccc1**

| bond | radicals formed | bond dissociation enthalpy (kJ/mol) |
| --- | --- | --- |
| C-O | O=[C]C(=O)Cc1ccccc1 + [OH] | 449 |
| C-C | O=[C]O + O=[C]Cc1ccccc1 | 341 |
| C-C | O=[C]C(=O)O + [CH2]c1ccccc1 | 316 |
| C-C | [CH2]C(=O)C(=O)O + [c]1ccccc1 | 399 |
| C-H | O=C(O)C(=O)[CH]c1ccccc1 + [H] | 339 |
| C-H | O=C(O)C(=O)Cc1[c]cccc1 + [H] | 473 |
| C-H | O=C(O)C(=O)Cc1c[c]ccc1 + [H] | 472 |
| C-H | O=C(O)C(=O)Cc1cc[c]cc1 + [H] | 473 |

**Cc1cccc(-c2cccs2)c1**

| bond | radicals formed | bond dissociation enthalpy (kJ/mol) |
| --- | --- | --- |
| C-C | [CH3] + [c]1cccc(-c2cccs2)c1 | 432 |
| C-C | Cc1c[c]ccc1 + [c]1cccs1 | 516 |
| C-H | [CH2]c1cccc(-c2cccs2)c1 + [H] | 375 |
| C-H | Cc1[c]ccc(-c2cccs2)c1 + [H] | 472 |
| C-H | Cc1c[c]cc(-c2cccs2)c1 + [H] | 471 |
| C-H | Cc1cc[c]c(-c2cccs2)c1 + [H] | 473 |
| C-H | Cc1cccc(-c2[c]ccs2)c1 + [H] | 481 |
| C-H | Cc1cccc(-c2c[c]cs2)c1 + [H] | 482 |
| C-H | Cc1cccc(-c2cc[c]s2)c1 + [H] | 492 |
| C-H | Cc1[c]c(-c2cccs2)ccc1 + [H] | 471 |

**CCOC(=O)c1cocn1**

| bond | radicals formed | bond dissociation enthalpy (kJ/mol) |
| --- | --- | --- |
| C-C | [CH3] + [CH2]OC(=O)c1cocn1 | 378 |
| C-O | [CH2]C + [O]C(=O)c1cocn1 | 380 |
| C-O | CC[O] + O=[C]c1cocn1 | 421 |
| C-C | CCO[C]=O + [c]1cocn1 | 467 |
| C-H | [CH2]COC(=O)c1cocn1 + [H] | 431 |
| C-H | C[CH]OC(=O)c1cocn1 + [H] | 409 |
| C-H | CCOC(=O)c1[c]ocn1 + [H] | 513 |
| C-H | CCOC(=O)c1co[c]n1 + [H] | 500 |

**O=C(O)C1C=CCCC1**

| bond | radicals formed | bond dissociation enthalpy (kJ/mol) |
| --- | --- | --- |
| C-O | O=[C]C1C=CCCC1 + [OH] | 455 |
| C-C | O=[C]O + [CH]1C=CCCC1 | 319 |
| O-H | [O]C(=O)C1C=CCCC1 + [H] | 457 |
| C-H | O=C(O)[C]1C=CCCC1 + [H] | 326 |
| C-H | O=C(O)C1[C]=CCCC1 + [H] | 463 |
| C-H | O=C(O)C1C=[C]CCC1 + [H] | 457 |
| C-H | O=C(O)C1C=C[CH]CC1 + [H] | 353 |
| C-H | O=C(O)C1C=CC[CH]C1 + [H] | 415 |
| C-H | O=C(O)C1[CH]CCC=C1 + [H] | 419 |

**CC(C)(C)N(N)C1SSCCCC1(N)C#Cn1cnnn1**

| bond | radicals formed | bond dissociation enthalpy (kJ/mol) |
| --- | --- | --- |
| C-C | [CH3] + C[C](C)N(N)C1SSCCCC1(N)C#Cn1cnnn1 | 337 |
| C-N | C[C](C)C + N[N]C1SSCCCC1(N)C#Cn1cnnn1 | 246 |
| N-N | CC(C)(C)[N]C1SSCCCC1(N)C#Cn1cnnn1 + [NH2] | 239 |
| C-N | CC(C)(C)[N]N + NC1(C#Cn2cnnn2)[CH]SSCCC1 | 242 |
| C-N | CC(C)(C)N(N)C1SSCCC[C]1C#Cn1cnnn1 + [NH2] | 281 |
| C-N | [C]#CC1(N)CCCSSC1N(N)C(C)(C)C + C1=NN=N[N]1 | 494 |
| C-H | [CH2]C(C)(C)N(N)C1SSCCCC1(N)C#Cn1cnnn1 + [H] | 427 |
| N-H | CC(C)(C)N([NH])C1SSCCCC1(N)C#Cn1cnnn1 + [H] | 323 |
| C-H | CC(C)(C)N(N)[C]1SSCCCC1(N)C#Cn1cnnn1 + [H] | 375 |
| C-H | CC(C)(C)N(N)C1SS[CH]CCC1(N)C#Cn1cnnn1 + [H] | 379 |
| C-H | CC(C)(C)N(N)C1SSC[CH]CC1(N)C#Cn1cnnn1 + [H] | 393 |
| C-H | CC(C)(C)N(N)C1SSCC[CH]C1(N)C#Cn1cnnn1 + [H] | 403 |
| N-H | CC(C)(C)N(N)C1SSCCCC1([NH])C#Cn1cnnn1 + [H] | 418 |
| C-H | CC(C)(C)N(N)C1SSCCCC1(N)C#Cn1[c]nnn1 + [H] | 499 |

**COc1ccc(C(O)C=CC(=O)S)cc1**

| bond | radicals formed | bond dissociation enthalpy (kJ/mol) |
| --- | --- | --- |
| C-O | [CH3] + [O]c1ccc(C(O)C=CC(=O)S)cc1 | 275 |
| C-O | C[O] + O=C(S)C=CC(O)c1cc[c]cc1 | 428 |
| C-C | COc1cc[c]cc1 + O=C(S)C=C[CH]O | 311 |
| C-O | COc1ccc([CH]C=CC(=O)S)cc1 + [OH] | 296 |
| C-C | COc1ccc([CH]O)cc1 + [CH]=CC(=O)S | 368 |
| C-C | [CH]=CC(O)c1ccc(OC)cc1 + O=[C]S | 397 |
| C-S | COc1ccc(C(O)C=C[C]=O)cc1 + [SH] | 310 |
| C-H | [CH2]Oc1ccc(C(O)C=CC(=O)S)cc1 + [H] | 410 |
| C-H | COc1[c]cc(C(O)C=CC(=O)S)cc1 + [H] | 471 |
| C-H | COc1c[c]c(C(O)C=CC(=O)S)cc1 + [H] | 471 |
| C-H | COc1ccc([C](O)C=CC(=O)S)cc1 + [H] | 268 |
| O-H | COc1ccc(C([O])C=CC(=O)S)cc1 + [H] | 446 |
| C-H | COc1ccc(C(O)[C]=CC(=O)S)cc1 + [H] | 456 |
| C-H | COc1ccc(C(O)C=[C]C(=O)S)cc1 + [H] | 463 |
| S-H | COc1ccc(C(O)C=CC(=O)[S])cc1 + [H] | 371 |